Vibrations, calculated (isolated molecules, harmonic)

**NCc1cocc1F, C5H6FNO**

Vibrational wavenumbers, cm⁻¹: 68, 143, 206, 299, 308, 429, 450, 605, 625, 680, 719, 757, 804, 872, 894, 916, 1064, 1104, 1149, 1206, 1216, 1250, 1322, 1377, 1395, 1448, 1496, 1598, 1669, 1673, 3060, 3105, 3280, 3306, 3502, 3586
Zero-point energy: 284.6 kJ/mol
Entropy at 298.15 K (vibrations below 60 cm^-1 counted as 60): 353.9 J/(mol K)
Rotational constants (GHz): 3.290, 1.825, 1.261

**CC[C@@H]1Cc2cc(NN)c(F)cc2[C@@H]1S(N)(=O)=O, C11H16FN3O2S**

Vibrational wavenumbers, cm⁻¹: 48, 61, 70, 104, 132, 133, 158, 171, 198, 204, 210, 250, 267, 277, 287, 306, 341, 357, 369, 402, 412, 448, 462, 482, 499, 527, 576, 609, 617, 641, 654, 676, 732, 766, 774, 792, 809, 864, 868, 882, 895, 914, 950, 960, 978, 1036, 1077, 1088, 1092, 1139, 1151, 1161, 1172, 1183, 1192, 1224, 1245, 1254, 1261, 1285, 1302, 1327, 1334, 1351, 1366, 1371, 1396, 1401, 1421, 1473, 1488, 1500, 1506, 1510, 1519, 1544, 1587, 1643, 1669, 1693, 3014, 3034, 3037, 3048, 3086, 3093, 3097, 3112, 3132, 3194, 3212, 3450, 3531, 3562, 3618, 3645
Zero-point energy: 723.5 kJ/mol
Entropy at 298.15 K (vibrations below 60 cm^-1 counted as 60): 552.4 J/(mol K)
Rotational constants (GHz): 0.735, 0.237, 0.203

**COC(=O)C[C@@H](N)C(C)(C)c1cccc(F)c1, C13H18FNO2**

Vibrational wavenumbers, cm⁻¹: 24, 34, 50, 71, 79, 144, 154, 175, 189, 219, 237, 242, 262, 288, 318, 323, 334, 345, 348, 382, 404, 459, 472, 509, 517, 534, 582, 625, 638, 694, 717, 737, 800, 825, 880, 892, 906, 914, 923, 955, 956, 982, 992, 1011, 1020, 1040, 1066, 1092, 1121, 1141, 1173, 1185, 1186, 1210, 1216, 1229, 1233, 1251, 1291, 1303, 1316, 1341, 1357, 1377, 1400, 1421, 1436, 1455, 1468, 1480, 1495, 1497, 1505, 1509, 1515, 1524, 1528, 1636, 1659, 1662, 1788, 2970, 3039, 3042, 3064, 3067, 3110, 3116, 3118, 3123, 3135, 3149, 3182, 3193, 3205, 3219, 3224, 3495, 3575
Zero-point energy: 773.3 kJ/mol
Entropy at 298.15 K (vibrations below 60 cm^-1 counted as 60): 552.8 J/(mol K)
Rotational constants (GHz): 0.919, 0.221, 0.203

**CCC(=O)N(C)Cc1ccc(OC)cc1, C12H17NO2**

Vibrational wavenumbers, cm⁻¹: 20, 41, 48, 75, 92, 108, 132, 160, 176, 223, 243, 250, 274, 308, 349, 361, 424, 428, 449, 511, 528, 571, 596, 613, 647, 724, 768, 776, 823, 827, 842, 862, 930, 953, 996, 998, 1028, 1034, 1084, 1095, 1104, 1126, 1148, 1149, 1183, 1195, 1213, 1218, 1238, 1283, 1300, 1308, 1338, 1346, 1372, 1386, 1421, 1448, 1456, 1470, 1476, 1480, 1484, 1499, 1506, 1506, 1508, 1518, 1534, 1554, 1630, 1665, 1716, 3020, 3023, 3036, 3052, 3056, 3075, 3088, 3096, 3132, 3137, 3144, 3156, 3158, 3166, 3185, 3205, 3219
Zero-point energy: 718.3 kJ/mol
Entropy at 298.15 K (vibrations below 60 cm^-1 counted as 60): 526.2 J/(mol K)
Rotational constants (GHz): 1.372, 0.267, 0.250

**Clc1cc(C2CCC2)[nH]n1, C7H9ClN2**

Vibrational wavenumbers, cm⁻¹: 5, 95, 96, 202, 240, 326, 362, 406, 500, 523, 578, 679, 701, 722, 787, 800, 877, 923, 939, 950, 980, 1008, 1042, 1055, 1123, 1148, 1186, 1208, 1234, 1251, 1258, 1260, 1282, 1284, 1385, 1408, 1439, 1485, 1493, 1501, 1523, 1603, 3050, 3067, 3070, 3073, 3124, 3129, 3142, 3277, 3676
Zero-point energy: 403.6 kJ/mol
Entropy at 298.15 K (vibrations below 60 cm^-1 counted as 60): 395.8 J/(mol K)
Rotational constants (GHz): 3.293, 0.535, 0.496

**C=C(C)/C=[O+]/[O-], C4H6O2**

Vibrational wavenumbers, cm⁻¹: 151, 183, 186, 220, 365, 475, 492, 569, 691, 873, 906, 926, 968, 1002, 1052, 1072, 1277, 1368, 1413, 1443, 1464, 1488, 1506, 1644, 3053, 3121, 3148, 3155, 3184, 3252
Zero-point energy: 243.1 kJ/mol
Entropy at 298.15 K (vibrations below 60 cm^-1 counted as 60): 332.2 J/(mol K)
Rotational constants (GHz): 8.473, 2.178, 1.751